**Calculated conformers (isolated molecules, atoms numbered as in the SMILES, hydrogens last, from a machine-learned potential, ±0.1 kcal/mol)**

**C=C/C=C/N[C@H](C=C)c1ccco1**

conformer	shape	energy above the lowest (kcal/mol)
1	C1-C2-C3-C4 -180°; C3-C4-N5-C6 15°; C4-N5-C6-C7 -170°; N5-C6-C7-C8 -131°; N5-C6-C9-C10 -132°	0.00
2	C1-C2-C3-C4 180°; C3-C4-N5-C6 9°; C4-N5-C6-C7 -167°; N5-C6-C7-C8 -116°; N5-C6-C9-C10 18°	0.16
3	C1-C2-C3-C4 179°; C3-C4-N5-C6 -152°; C4-N5-C6-C7 -169°; N5-C6-C7-C8 -116°; N5-C6-C9-C10 12°	0.62
4	C1-C2-C3-C4 -179°; C3-C4-N5-C6 10°; C4-N5-C6-C7 -166°; N5-C6-C7-C8 14°; N5-C6-C9-C10 8°	0.75
5	C1-C2-C3-C4 -180°; C3-C4-N5-C6 -14°; C4-N5-C6-C7 -69°; N5-C6-C7-C8 -135°; N5-C6-C9-C10 -130°	0.81

**C=C/C=C\N[C@H](C=C)c1ccco1**

conformer	shape	energy above the lowest (kcal/mol)
1	C1-C2-C3-C4 179°; C3-C4-N5-C6 -152°; C4-N5-C6-C7 -169°; N5-C6-C7-C8 -116°; N5-C6-C9-C10 11°	0.00
2	C1-C2-C3-C4 -177°; C3-C4-N5-C6 -146°; C4-N5-C6-C7 -168°; N5-C6-C7-C8 -131°; N5-C6-C9-C10 -127°	0.20
3	C1-C2-C3-C4 -176°; C3-C4-N5-C6 -146°; C4-N5-C6-C7 -167°; N5-C6-C7-C8 10°; N5-C6-C9-C10 -115°	0.57
4	C1-C2-C3-C4 179°; C3-C4-N5-C6 155°; C4-N5-C6-C7 -71°; N5-C6-C7-C8 -1°; N5-C6-C9-C10 -118°	0.79
5	C1-C2-C3-C4 179°; C3-C4-N5-C6 151°; C4-N5-C6-C7 179°; N5-C6-C7-C8 117°; N5-C6-C9-C10 -119°	1.08

**C=C/C=C/N[C@H](C=C)c1ccncc1**

conformer	shape	energy above the lowest (kcal/mol)
1	C1-C2-C3-C4 179°; C3-C4-N5-C6 -16°; C4-N5-C6-C7 -161°; N5-C6-C7-C8 118°; N5-C6-C9-C10 -163°	0.00
2	C1-C2-C3-C4 180°; C3-C4-N5-C6 8°; C4-N5-C6-C7 -170°; N5-C6-C7-C8 -121°; N5-C6-C9-C10 27°	0.52
3	C1-C2-C3-C4 179°; C3-C4-N5-C6 -15°; C4-N5-C6-C7 -165°; N5-C6-C7-C8 -16°; N5-C6-C9-C10 -151°	0.97
4	C1-C2-C3-C4 -180°; C3-C4-N5-C6 147°; C4-N5-C6-C7 -176°; N5-C6-C7-C8 119°; N5-C6-C9-C10 -144°	1.28
5	C1-C2-C3-C4 -179°; C3-C4-N5-C6 14°; C4-N5-C6-C7 -79°; N5-C6-C7-C8 132°; N5-C6-C9-C10 -133°	1.45

**C=C/C=C\N[C@H](C=C)c1ccncc1**

conformer	shape	energy above the lowest (kcal/mol)
1	C1-C2-C3-C4 -180°; C3-C4-N5-C6 -152°; C4-N5-C6-C7 -172°; N5-C6-C7-C8 -124°; N5-C6-C9-C10 -156°	0.00
2	C1-C2-C3-C4 179°; C3-C4-N5-C6 153°; C4-N5-C6-C7 -174°; N5-C6-C7-C8 120°; N5-C6-C9-C10 -150°	0.01
3	C1-C2-C3-C4 -180°; C3-C4-N5-C6 -149°; C4-N5-C6-C7 -64°; N5-C6-C7-C8 124°; N5-C6-C9-C10 -142°	0.27
4	C1-C2-C3-C4 -177°; C3-C4-N5-C6 -146°; C4-N5-C6-C7 -167°; N5-C6-C7-C8 8°; N5-C6-C9-C10 74°	0.77
5	C1-C2-C3-C4 -180°; C3-C4-N5-C6 -151°; C4-N5-C6-C7 63°; N5-C6-C7-C8 120°; N5-C6-C9-C10 -33°	0.96

**C=C/C=C\N[C@H](N)C=C**

conformer	shape	energy above the lowest (kcal/mol)
1	C1-C2-C3-C4 178°; C3-C4-N5-C6 148°; C4-N5-C6-N7 -66°; N5-C6-N7-H17 -62°; N5-C6-C8-C9 139°	0.00
2	C1-C2-C3-C4 179°; C3-C4-N5-C6 147°; C4-N5-C6-N7 -68°; N5-C6-N7-H17 -66°; N5-C6-C8-C9 -13°	0.07
3	C1-C2-C3-C4 -177°; C3-C4-N5-C6 -155°; C4-N5-C6-N7 -172°; N5-C6-N7-H17 64°; N5-C6-C8-C9 -115°	0.30
4	C1-C2-C3-C4 -180°; C3-C4-N5-C6 151°; C4-N5-C6-N7 -176°; N5-C6-N7-H17 175°; N5-C6-C8-C9 -126°	0.42
5	C1-C2-C3-C4 -177°; C3-C4-N5-C6 -148°; C4-N5-C6-N7 -162°; N5-C6-N7-H17 59°; N5-C6-C8-C9 113°	1.04

**C=CC[C@H](C=C)N/C=C/C#N**

conformer	shape	energy above the lowest (kcal/mol)
1	C1-C2-C3-C4 -119°; C2-C3-C4-C5 -177°; C3-C4-C5-C6 -114°; C3-C4-N7-C8 -158°; C4-N7-C8-C9 -15°	0.00
2	C1-C2-C3-C4 -115°; C2-C3-C4-C5 -179°; C3-C4-C5-C6 118°; C3-C4-N7-C8 -179°; C4-N7-C8-C9 159°	1.10
3	C1-C2-C3-C4 -110°; C2-C3-C4-C5 -55°; C3-C4-C5-C6 -113°; C3-C4-N7-C8 -157°; C4-N7-C8-C9 -10°	1.82
4	C1-C2-C3-C4 107°; C2-C3-C4-C5 64°; C3-C4-C5-C6 -133°; C3-C4-N7-C8 -80°; C4-N7-C8-C9 153°	1.85
5	C1-C2-C3-C4 -116°; C2-C3-C4-C5 62°; C3-C4-C5-C6 -143°; C3-C4-N7-C8 -74°; C4-N7-C8-C9 -8°	2.31